Conformers of CC(=O)[C@H]1C[C@H]2COC[C@@]2(S(C)(=O)=O)[C@@H]1NCc1cnsn1, computed (isolated molecules, atoms numbered as in the SMILES, hydrogens last, machine-learned potential, ±0.004 eV)

conformer	shape	energy above the lowest (eV)
1	C1-C2-C4-C5 -40°; C9-C10-S11-C12 49°; C10-C15-N16-C17 149°; C15-N16-C17-C18 -71°; N16-C17-C18-C19 -67°	0.000
2	C1-C2-C4-C5 56°; C9-C10-S11-C12 176°; C10-C15-N16-C17 79°; C15-N16-C17-C18 -175°; N16-C17-C18-C19 83°	0.052
3	C1-C2-C4-C5 40°; C9-C10-S11-C12 73°; C10-C15-N16-C17 -169°; C15-N16-C17-C18 -56°; N16-C17-C18-C19 -63°; hydrogen bond N16-H···O13 2.16 Å	0.152
4	C1-C2-C4-C5 60°; C9-C10-S11-C12 173°; C10-C15-N16-C17 78°; C15-N16-C17-C18 169°; N16-C17-C18-C19 -95°	0.181
5	C1-C2-C4-C5 79°; C9-C10-S11-C12 46°; C10-C15-N16-C17 158°; C15-N16-C17-C18 -175°; N16-C17-C18-C19 -117°	0.183